A relaxed molecule: computed positions (Å); atoms in the order of the SMILES, hydrogens last

C=C[C@@H](N/C=C/C#N)c1ccc(Cl)cc1:

C1: at (2.430, -0.644, -1.130)
C2: at (1.740, -0.594, 0.006)
C3: at (0.480, 0.203, 0.222)
N4: at (0.129, 1.036, -0.917)
C5: at (0.709, 2.248, -1.137)
C6: at (1.819, 2.716, -0.527)
C7: at (2.319, 4.004, -0.858)
N8: at (2.737, 5.055, -1.117)
C9: at (-0.693, -0.695, 0.549)
C10: at (-0.957, -1.823, -0.227)
C11: at (-2.062, -2.622, 0.038)
C12: at (-2.900, -2.291, 1.095)
Cl13: at (-4.272, -3.288, 1.436)
C14: at (-2.654, -1.176, 1.884)
C15: at (-1.550, -0.380, 1.601)
H16: at (2.120, -0.079, -1.998)
H17: at (3.325, -1.243, -1.209)
H18: at (2.071, -1.158, 0.872)
H19: at (0.645, 0.862, 1.085)
H20: at (-0.792, 0.902, -1.293)
H21: at (0.216, 2.854, -1.885)
H22: at (2.370, 2.136, 0.197)
H23: at (-0.289, -2.083, -1.036)
H24: at (-2.271, -3.497, -0.559)
H25: at (-3.316, -0.937, 2.702)
H26: at (-1.354, 0.495, 2.208)